**Computed enthalpies of homolysis (isolated molecules, 298.15 K, ±0.5 kcal/mol)**

**N=C(N)COC(F)(F)F**

| bond | radicals formed | enthalpy of homolysis (kcal/mol) |
| --- | --- | --- |
| C-F | N=C(N)CO[C](F)F + [F] | 128.0 |
| C-O | N=C(N)C[O] + F[C](F)F | 102.3 |
| N-H | [NH]C(=N)COC(F)(F)F + [H] | 100.2 |
| C-N | N=[C]COC(F)(F)F + [NH2] | 98.9 |
| N-H | [N]=C(N)COC(F)(F)F + [H] | 97.3 |
| C-H | N=C(N)[CH]OC(F)(F)F + [H] | 91.3 |
| C-O | [CH2]C(=N)N + [O]C(F)(F)F | 90.2 |
| C-C | N=[C]N + [CH2]OC(F)(F)F | 88.9 |

**N=C(N)COc1ccccc1**

| bond | radicals formed | enthalpy of homolysis (kcal/mol) |
| --- | --- | --- |
| C-H | N=C(N)COc1cc[c]cc1 + [H] | 113.6 |
| C-H | N=C(N)COc1[c]cccc1 + [H] | 113.0 |
| C-H | N=C(N)COc1c[c]ccc1 + [H] | 112.5 |
| C-O | N=C(N)C[O] + [c]1ccccc1 | 100.9 |
| N-H | [NH]C(=N)COc1ccccc1 + [H] | 100.6 |
| C-N | N=[C]COc1ccccc1 + [NH2] | 99.5 |
| N-H | [N]=C(N)COc1ccccc1 + [H] | 96.5 |
| C-H | N=C(N)[CH]Oc1ccccc1 + [H] | 89.0 |
| C-C | N=[C]N + [CH2]Oc1ccccc1 | 87.9 |
| C-O | [CH2]C(=N)N + [O]c1ccccc1 | 60.2 |

**N=C(N)Cc1ccco1**

| bond | radicals formed | enthalpy of homolysis (kcal/mol) |
| --- | --- | --- |
| C-H | N=C(N)Cc1[c]cco1 + [H] | 120.3 |
| C-H | N=C(N)Cc1cc[c]o1 + [H] | 120.1 |
| C-H | N=C(N)Cc1c[c]co1 + [H] | 120.0 |
| C-C | [CH2]C(=N)N + [c]1ccco1 | 105.5 |
| N-H | [NH]C(=N)Cc1ccco1 + [H] | 101.1 |
| C-N | N=[C]Cc1ccco1 + [NH2] | 98.5 |
| N-H | [N]=C(N)Cc1ccco1 + [H] | 95.8 |
| C-H | N=C(N)[CH]c1ccco1 + [H] | 81.8 |
| C-C | N=[C]N + [CH2]c1ccco1 | 74.7 |

**CC(C)CC(=N)O**

| bond | radicals formed | enthalpy of homolysis (kcal/mol) |
| --- | --- | --- |
| C-O | CC(C)C[C]=N + [OH] | 106.8 |
| C-H | [CH2]C(C)CC(=N)O + [H] | 102.0 |
| O-H | CC(C)CC(=N)[O] + [H] | 100.1 |
| N-H | CC(C)CC(=[N])O + [H] | 97.7 |
| C-H | C[C](C)CC(=N)O + [H] | 96.4 |
| C-C | [CH2]C(C)C + N=[C]O | 94.9 |
| C-H | CC(C)[CH]C(=N)O + [H] | 92.4 |
| C-C | [CH3] + C[CH]CC(=N)O | 88.4 |
| C-C | C[CH]C + [CH2]C(=N)O | 80.9 |